Geometry, calculated (gas phase, Å, at the energy minimum):

23
C8H10N4O
C -0.40 0.76 2.69
C 0.71 0.25 3.64
N 0.07 0.08 0.27
C 0.59 0.54 1.52
H -1.93 -1.73 -4.89
C -1.44 -1.20 -4.08
H -0.79 1.76 2.84
H 1.34 1.07 4.00
N -0.07 0.56 -3.30
N -1.62 -1.69 -2.87
C -0.66 -0.07 -4.31
H 0.42 -0.37 4.48
N -1.03 -1.06 -1.85
O 1.06 1.67 -1.05
C 1.36 -0.45 2.42
H -1.22 0.05 2.64
H 0.96 -1.46 2.30
H 1.18 1.43 1.33
H 2.44 -0.47 2.34
C -0.29 0.02 -2.10
H -0.52 -0.73 0.22
H -0.51 0.33 -5.30
C 0.36 0.69 -0.91

Structure: O=C(NC1CCC1)c1nccnn1

34
C11H11F3N8O
H 2.88 -2.03 -1.43
C -2.44 1.49 -1.56
H 1.77 0.53 -0.57
O -2.01 -0.55 0.98
H 2.66 -1.42 0.96
N -0.28 1.17 3.60
C -1.18 0.83 2.71
H -0.06 -1.69 -1.60
H 1.69 -3.32 -1.24
C 1.64 0.31 -2.65
N -0.86 2.16 4.34
N -2.05 2.41 3.91
H -3.40 1.39 -2.04
N -1.24 2.66 0.01
C 0.76 -1.36 -0.96
H 2.16 -3.10 1.22
F 0.94 -0.35 -3.59
H -1.43 -0.09 -2.60
N 0.20 -0.66 1.50
N -2.38 2.45 -0.62
C 1.05 0.11 -1.27
C -1.36 0.69 -1.86
H -3.12 1.61 2.35
N -2.27 1.58 2.89
C 1.98 -2.32 -0.91
C -0.21 0.94 -1.14
C 1.98 -2.20 0.63
H -0.19 -2.49 0.63
C 0.54 -1.68 0.55
C -1.05 -0.20 1.65
F 2.90 -0.12 -2.72
F 1.65 1.60 -3.00
N -0.16 1.93 -0.24
H 0.91 -0.26 2.09

Structure: O=C(N[C@@H]1CC[C@@H]1[C@H](c1ccnnn1)C(F)(F)F)c1nnn[nH]1

34
C11H11F3N8O
F 3.60 -0.85 -1.53
C 1.06 0.34 0.86
H -0.84 -0.74 0.89
F 3.76 -0.59 0.60
C -2.65 2.44 -0.89
C -0.45 0.24 1.18
C 3.10 -0.19 -0.48
C 1.18 -1.81 -0.50
F 3.39 1.11 -0.66
N 1.71 -2.68 0.37
H -0.69 -0.36 3.34
N -3.13 3.34 -0.07
H 1.19 0.15 -1.25
O -1.35 0.56 -1.48
C 0.27 -2.22 -1.45
H 2.16 0.26 2.83
C -1.72 1.33 -0.59
H -0.19 -1.52 -2.14
N -3.93 4.14 -0.83
C 1.32 -0.19 2.29
C 1.60 -0.36 -0.38
C -0.10 0.27 2.67
N 1.37 -3.96 0.32
N -3.93 3.75 -2.06
H 1.32 1.40 0.81
H 1.42 -1.27 2.31
H -2.95 2.19 -2.98
H -0.73 -4.00 -2.14
H -0.10 1.29 3.05
C -0.04 -3.56 -1.44
N -3.13 2.68 -2.12
N 0.51 -4.41 -0.57
N -1.35 1.26 0.69
H -1.70 1.97 1.32

Structure: O=C(N[C@@H]1CC[C@H]1[C@H](c1ccnnn1)C(F)(F)F)c1nnn[nH]1

43
C16H20BN3O3
H 0.44 -3.72 -3.48
H 1.55 2.67 2.92
N 0.12 0.16 -2.41
C -0.62 -0.55 -4.34
C 1.08 -0.83 2.40
C -1.10 -2.10 -6.09
H -0.76 1.61 -3.66
H 0.08 2.82 4.87
H -2.55 -2.10 2.68
H 2.01 1.90 0.65
C -0.52 -3.15 -5.31
C -1.16 -0.81 -5.63
C 0.07 0.75 4.15
H 2.94 -0.53 1.25
C -0.06 0.16 2.71
H -1.50 -2.33 -7.07
H 1.40 -1.37 3.29
O -1.63 -1.82 2.75
H 1.17 -0.65 -0.44
O -2.63 0.24 2.31
H -2.47 1.17 2.15
H -1.60 -0.02 -6.22
C 0.21 1.40 1.79
H 2.70 0.59 2.58
H 0.16 3.54 2.28
O 0.17 2.19 -1.34
H -1.32 2.38 3.90
C 0.44 1.01 -1.30
C 2.19 0.03 1.80
H -0.57 0.24 4.88
N 1.02 0.34 -0.30
H 0.75 -1.59 1.68
C 1.42 1.02 0.92
C -0.49 0.58 -3.54
H -0.51 -4.14 -5.73
N 0.40 -1.16 -2.38
H 1.10 0.63 4.50
H -0.63 1.63 1.13
C 0.48 2.59 2.72
B -1.49 -0.48 2.57
C 0.00 -2.93 -4.07
C -0.05 -1.60 -3.57
C -0.24 2.23 4.01

Structure: O=C(N[C@@H]1CC[C@@]2(B(O)O)CCC[C@@H]12)n1cc2ccccc2n1

45
C18H22F2N2O
H -2.04 0.70 7.05
H 0.34 -2.81 -2.02
H 1.75 1.83 0.32
C 0.69 0.70 2.44
H 1.17 -2.82 -4.80
H -0.42 2.95 -0.38
H 2.31 -0.69 -2.93
C 0.28 -0.72 -1.20
C 1.37 -1.77 -4.57
C 0.58 0.67 4.90
H -1.43 2.01 -2.53
H 1.75 -0.53 0.28
N 1.31 -0.00 -0.47
N 0.07 1.15 1.31
H -1.89 1.04 -1.14
C 0.56 -1.78 -2.31
C 0.05 -0.97 -4.62
H -1.24 -0.55 0.38
C -0.11 0.71 3.70
H 0.72 2.55 -1.64
H -0.77 1.68 1.41
C -0.11 0.68 6.11
H 1.66 0.63 4.88
C 1.85 -1.66 -3.11
H 2.57 -2.43 -2.85
C -0.26 0.18 -2.30
O 1.85 0.31 2.42
H 0.43 0.65 7.04
H 0.25 0.07 -4.90
C 0.85 1.28 0.06
C -2.20 0.73 4.91
C -1.51 0.73 3.70
H -1.51 -1.47 -3.14
C -1.50 0.70 6.11
C -0.76 -1.29 -0.24
C 0.02 2.12 -0.93
H -2.07 0.72 2.77
C -0.51 -1.05 -3.20
H -3.28 0.73 4.91
F -0.14 -2.18 0.59
F -1.75 -1.98 -0.88
H 2.11 -1.42 -5.28
H -0.63 -1.38 -5.37
C -1.04 1.35 -1.75
H 0.65 0.62 -2.73

Structure: O=C(N[C@@H]1CC[C@@H]2[C@H]3CCC[C@H]3[C@@]2(C(F)F)N1)c1ccccc1

45
C18H22F2N2O
H -0.75 1.33 3.02
H -1.74 1.51 -6.63
N -0.31 -0.40 0.16
H 3.35 -1.88 3.31
C -0.02 3.04 -3.54
C 0.54 -3.46 2.36
C -1.26 1.41 -2.05
H -0.91 -0.79 -0.56
C -0.45 -1.19 1.38
C 0.26 -0.50 2.57
H -1.98 -2.30 2.48
H 0.99 -2.57 0.41
H -1.60 1.25 0.55
O -2.29 0.78 -1.87
H 1.97 -4.17 3.87
H 1.89 -1.78 4.28
C 0.40 1.64 1.25
N -0.37 1.64 -1.04
H 1.41 1.47 0.88
C -1.26 1.94 -5.77
C 0.22 1.02 2.63
H 0.24 -4.38 1.86
C 0.66 -2.27 1.40
H 0.58 1.85 -1.30
H 0.98 1.38 3.32
C -1.87 -1.64 1.62
H 0.44 3.50 -2.67
H 0.24 2.72 1.30
C -0.91 1.99 -3.38
H 2.21 -0.68 1.57
H -2.24 0.64 -4.35
C 2.27 -2.06 3.30
C -0.36 2.99 -5.92
C 1.93 -3.53 2.99
C -1.54 1.44 -4.50
H -0.14 -0.91 3.50
H -0.14 3.37 -6.91
H -0.19 -3.26 3.15
C 0.26 3.54 -4.80
F -2.35 -2.30 0.53
H 0.94 4.37 -4.92
C 1.55 -1.27 2.20
C -0.57 1.03 0.26
F -2.69 -0.57 1.83
H 2.64 -3.92 2.26

Structure: O=C(N[C@@H]1CC[C@@H]2[C@H]3CCC[C@H]3[C@]2(C(F)F)N1)c1ccccc1